**Calculated tautomeric equilibria (isolated molecules, 298.15 K, machine-learned potential, ±0.4 kcal/mol)**

| tautomer A | tautomer B | ΔH (A to B) (kcal/mol) | ΔG (A to B) (kcal/mol) | B at equilibrium (%) |
| --- | --- | --- | --- | --- |
| NC(=O)C=C(O)C=Cc1cccs1 | NC(=O)CC(=O)C=Cc1cccs1 | 2.6 | 2.9 | <1 |
| N=C(O)CC(=O)C=Cc1cccs1 | NC(=O)CC(=O)C=Cc1cccs1 | -13.1 | -13.1 | >99 |
| N=C(O)C=C(O)C=Cc1cccs1 | NC(=O)CC(=O)C=Cc1cccs1 | -15.5 | -16.0 | >99 |
| NC(O)=CC(=O)C=Cc1cccs1 | NC(=O)CC(=O)C=Cc1cccs1 | -2.5 | -2.9 | >99 |
| N=CC=C(O)CCO | NC=CC(=O)CCO | -8.2 | -8.5 | >99 |
| N=CCC(=O)CCO | NC=CC(=O)CCO | -10.5 | -9.6 | >99 |
| N=CCC(O)=CCO | NC=CC(=O)CCO | -20.6 | -19.8 | >99 |
| NC=CC(O)=CCO | NC=CC(=O)CCO | -16.1 | -16.3 | >99 |
| NC=C(O)C=CCF | NCC(=O)C=CCF | -4.4 | -5.0 | >99 |
| N=CC(O)C=CCF | NCC(=O)C=CCF | -9.0 | -10.0 | >99 |